## Geometry (calculated, isolated molecules, Å, at the energy minimum)

### NC(=O)[C@H]1C[C@@H](N)C[C@H]2NC[C@@H](CC[C@H]3C[C@@H]4CCC[C@H]43)SC[C@H]21, C19H33N3OS

Rotational constants (GHz): 0.449, 0.085, 0.079

57
C19H33N3OS
C -6.2011 2.3194 1.3874
H 2.9311 -2.1686 1.1142
C 3.5568 0.5896 -0.8615
N 4.7752 0.6776 -2.9553
C 2.9287 -1.6482 0.1514
H 2.2809 0.0840 2.1848
C -5.1699 3.5090 1.4225
H -0.3759 0.0500 2.1270
C -5.2230 -0.1563 0.3140
O 3.3281 -4.1375 -2.0990
H 1.4171 -2.8091 -0.8842
C -2.6456 -0.2094 0.6679
H -3.3700 3.7566 0.1453
H -5.2883 -1.0930 0.8650
H 2.6645 0.6483 -1.4869
H 3.5765 -5.5328 -0.0587
C -1.3247 0.4105 0.2354
C 4.2473 -1.5034 -2.0198
C -3.8012 0.2911 -0.1786
H 3.8376 1.6135 -0.6049
H 4.9561 -2.2534 -0.1459
H 1.1332 1.0378 -0.3044
C -5.2574 1.1638 1.1244
C 1.0591 0.9031 0.7731
H -5.9379 -0.1608 -0.5084
H 5.0226 -1.9889 -2.6157
H -4.8866 2.0381 -0.7552
H -2.5782 -1.2967 0.5879
H -3.0956 2.7810 1.5922
H -5.0171 3.8492 2.4456
H -4.6956 0.9794 2.0456
N 2.3695 0.5550 1.2944
C 1.5197 -1.8270 -0.4217
H -1.1314 0.1667 -0.8142
S 0.2442 -1.8010 0.8616
H -6.9025 2.4478 0.5622
H -6.7715 2.2564 2.3126
C -0.1221 -0.0303 1.0653
H 4.1021 -4.2367 0.9554
H -2.8202 0.0177 1.7242
C 3.2933 -0.1787 0.4302
C 4.6361 -0.0682 -1.7074
H -1.4037 1.5015 0.2954
H 5.5698 -0.0861 -1.1248
H -3.5915 0.0887 -1.2297
H -5.5519 4.3591 0.8596
H 1.2827 -1.0992 -1.1975
C 4.0293 -2.2818 -0.7312
N 3.8772 -4.5808 0.0424
C 3.7138 -3.7398 -1.0160
H 5.0853 1.6226 -2.7680
H 4.2409 -0.2008 0.9804
C -4.2926 1.7427 0.1177
H 3.3398 -1.5094 -2.6255
H 5.4779 0.2496 -3.5450
H 0.7717 1.8802 1.1727
C -3.8125 3.0082 0.8014

### NC(=O)[C@H]1C[C@H](N)S[C@H]1OC(F)(F)F, C6H9F3N2O2S

Rotational constants (GHz): 0.784, 0.514, 0.364

23
C6H9F3N2O2S
C -0.8376 -0.1565 -2.0106
H -1.0181 0.8416 -3.7720
O 2.2574 0.7659 1.5667
N 2.1762 -1.3950 0.9090
C 1.7915 -0.0960 0.8491
H 1.1986 1.0877 -0.7715
C 0.2489 -0.8073 -1.1575
H -0.3161 1.7780 0.9548
H -0.1927 -1.6254 -0.5858
C -1.5414 0.3274 2.5289
H 2.7762 -1.6588 1.6701
H 0.2905 1.2748 -2.9183
C 0.7543 0.2681 -0.2035
S -1.7251 0.9815 -0.8380
H -1.5658 -0.8905 -2.3446
F -2.6680 0.9578 2.1862
C -0.4940 0.8215 0.4715
O -0.8739 -0.1518 1.4671
H 1.0312 -1.1971 -1.8064
H 1.6594 -2.1115 0.4377
N -0.2828 0.4824 -3.1787
F -0.8172 1.1959 3.2366
F -1.8515 -0.6926 3.3094

### NC(=O)[C@H]1C[C@@H](N)S[C@H]1OC(F)(F)F, C6H9F3N2O2S

Rotational constants (GHz): 0.711, 0.545, 0.377

23
C6H9F3N2O2S
H 1.0629 -0.4759 -2.7107
C 1.1117 0.1905 -1.8516
N 1.7676 1.4001 -2.2628
C 0.4886 -0.9207 0.5144
H 2.6416 1.2054 -2.7305
H 0.4545 -1.8852 1.0128
H -0.9758 0.6272 -2.1429
H 1.9748 1.9812 -1.4603
C -1.9854 -0.6771 0.3290
C -0.2881 0.4646 -1.3142
S 1.9693 -0.7639 -0.4982
C 0.8880 -0.1533 2.7104
O 0.3789 0.1294 1.5003
H -2.3919 1.2606 -0.2494
F 0.2455 -1.1542 3.3128
N -2.7563 0.4280 0.1711
F 2.1767 -0.5020 2.6563
H -0.7314 -1.6204 -1.0646
C -0.6773 -0.7213 -0.4473
F 0.7771 0.9279 3.4624
H -0.2459 1.3757 -0.7119
H -3.5700 0.5031 0.7552
O -2.3152 -1.6196 1.0197